Bond dissociation enthalpies of CC(=O)NCC=Cc1cccc(OC(C)=O)c1 (calculated, isolated molecules, 298.15 K, ±3 kJ/mol):

{"bond": "C-C", "radicals_formed": "[CH]=CCNC(C)=O + CC(=O)Oc1c[c]ccc1", "bond_dissociation_enthalpy_kj_per_mol": 493}
{"bond": "C-H", "radicals_formed": "CC(=O)NCC=Cc1cc[c]c(OC(C)=O)c1 + hydrogen atom, [H]", "bond_dissociation_enthalpy_kj_per_mol": 481}
{"bond": "C-H", "radicals_formed": "CC(=O)NCC=Cc1[c]ccc(OC(C)=O)c1 + hydrogen atom, [H]", "bond_dissociation_enthalpy_kj_per_mol": 474}
{"bond": "C-H", "radicals_formed": "CC(=O)NCC=Cc1c[c]cc(OC(C)=O)c1 + hydrogen atom, [H]", "bond_dissociation_enthalpy_kj_per_mol": 472}
{"bond": "C-H", "radicals_formed": "CC(=O)NCC=Cc1[c]c(OC(C)=O)ccc1 + hydrogen atom, [H]", "bond_dissociation_enthalpy_kj_per_mol": 470}
{"bond": "N-H", "radicals_formed": "CC(=O)[N]CC=Cc1cccc(OC(C)=O)c1 + hydrogen atom, [H]", "bond_dissociation_enthalpy_kj_per_mol": 456}
{"bond": "C-H", "radicals_formed": "CC(=O)NC[C]=Cc1cccc(OC(C)=O)c1 + hydrogen atom, [H]", "bond_dissociation_enthalpy_kj_per_mol": 450}
{"bond": "C-H", "radicals_formed": "CC(=O)NCC=[C]c1cccc(OC(C)=O)c1 + hydrogen atom, [H]", "bond_dissociation_enthalpy_kj_per_mol": 424}
{"bond": "C-O", "radicals_formed": "CC(=O)NCC=Cc1c[c]ccc1 + CC([O])=O", "bond_dissociation_enthalpy_kj_per_mol": 421}
{"bond": "C-H", "radicals_formed": "[CH2]C(=O)Oc1cccc(C=CCNC(C)=O)c1 + hydrogen atom, [H]", "bond_dissociation_enthalpy_kj_per_mol": 416}
{"bond": "C-H", "radicals_formed": "[CH2]C(=O)NCC=Cc1cccc(OC(C)=O)c1 + hydrogen atom, [H]", "bond_dissociation_enthalpy_kj_per_mol": 414}
{"bond": "C-N", "radicals_formed": "acetyl radical, C[C]=O + CC(=O)Oc1cccc(C=CC[NH])c1", "bond_dissociation_enthalpy_kj_per_mol": 407}
{"bond": "C-C", "radicals_formed": "[CH2]NC(C)=O + [CH]=Cc1cccc(OC(C)=O)c1", "bond_dissociation_enthalpy_kj_per_mol": 399}
{"bond": "C-C", "radicals_formed": "CC(=O)NCC=Cc1cccc(O[C]=O)c1 + methyl radical, [CH3]", "bond_dissociation_enthalpy_kj_per_mol": 393}
{"bond": "C-C", "radicals_formed": "methyl radical, [CH3] + CC(=O)Oc1cccc(C=CCN[C]=O)c1", "bond_dissociation_enthalpy_kj_per_mol": 372}
{"bond": "C-N", "radicals_formed": "CC([NH])=O + [CH2]C=Cc1cccc(OC(C)=O)c1", "bond_dissociation_enthalpy_kj_per_mol": 323}
{"bond": "C-O", "radicals_formed": "CC(=O)NCC=Cc1cccc([O])c1 + acetyl radical, C[C]=O", "bond_dissociation_enthalpy_kj_per_mol": 321}
{"bond": "C-H", "radicals_formed": "CC(=O)N[CH]C=Cc1cccc(OC(C)=O)c1 + hydrogen atom, [H]", "bond_dissociation_enthalpy_kj_per_mol": 321}